# Proton affinities (calculated, gas phase, 298.15 K, from a machine-learned potential, ±1.8 kJ/mol)

## Cc1ccc(N)nc1

ion formed,atom,proton affinity (kJ/mol)
Cc1ccc(N)[nH+]c1,N,960
Cc1ccc([NH3+])nc1,N,883

## CC(CS)C(N)=O

ion formed,atom,proton affinity (kJ/mol)
CC(CS)C(N)=[OH+],O,894

## glyoxal (O=CC=O)

ion formed,atom,proton affinity (kJ/mol)
O=CC=[OH+],O,707

## NCC(=O)C=O

ion formed,atom,proton affinity (kJ/mol)
[NH3+]CC(=O)C=O,N,878

## NCC(O)CN

ion formed,atom,proton affinity (kJ/mol)
NCC(O)C[NH3+],N,973

## C=CCC(O)S

ion formed,atom,proton affinity (kJ/mol)
C=CCC(O)[SH2+],S,800
C=CCC([OH2+])S,O,794

## CSCC(N)CC1CC1

ion formed,atom,proton affinity (kJ/mol)
CSCC([NH3+])CC1CC1,N,948
C[SH+]CC(N)CC1CC1,S,872

## C1CC2COCC2C1

ion formed,atom,proton affinity (kJ/mol)
C1CC2C[OH+]CC2C1,O,831